## Calculated tautomers (gas phase, 298.15 K, ±0.02 eV)

tautomer A,tautomer B,ΔH (A to B) (eV),ΔG (A to B) (eV),B at equilibrium (%)
CN(C)c1cc(CO)[nH]n1,CN(C)c1cc(CO)n[nH]1,0.060,0.055,10